Bond strengths of NC=CC1CC1 (calculated, isolated molecules, 298.15 K, ±0.4 kcal/mol)

bond: radicals formed; bond dissociation enthalpy (kcal/mol)
- C-N: [NH2] + [CH]=CC1CC1; 101.7
- C-C: [CH]=CN + [CH]1CC1; 111.5
- N-H: [NH]C=CC1CC1 + [H]; 86.5
- C-H: N[C]=CC1CC1 + [H]; 107.6
- C-H: NC=[C]C1CC1 + [H]; 109.1
- C-H: NC=C[C]1CC1 + [H]; 92.5
- C-H: NC=CC1[CH]C1 + [H]; 109.2